# Calculated reaction enthalpies from bond strengths (gas phase, 298.15 K, bond dissociation enthalpies in kJ/mol, from a machine-learned potential, ±2 kJ/mol)

FCN=CCC1CC1 + chloromethane (CCl) → ethylcyclopropane (CCC1CC1) + FCN=CCl; broken C-C in FCN=CCC1CC1 377, C-Cl in chloromethane (CCl) 350; formed C-C in ethylcyclopropane (CCC1CC1) 363, C-Cl in FCN=CCl 364; ΔH 727 - 727 = 0 kJ/mol